**Isomers (computed, gas phase, 298.15 K)**

C12H22FN3O (±0.3 kcal/mol):

| isomer | ΔH relative to the lowest isomer listed (kcal/mol) |
| --- | --- |
| CC(C)(C)[C@H]1NC[C@@H](F)[C@H]2NCNC[C@]21C=O | 0.0 |
| CC(C)(C)[C@H]1NC[C@H](F)[C@H]2NCNC[C@]21C=O | 1.1 |
| CC(C)(C)[C@H]1NC[C@H](F)[C@H]2NCNC[C@@]21C=O | 1.6 |
| CC(C)(C)[C@H]1NC[C@H](F)[C@@H]2NCNC[C@]21C=O | 4.5 |

C9H16O4S (±0.2 kcal/mol):

| isomer | ΔH relative to the lowest isomer listed (kcal/mol) |
| --- | --- |
| CC(=O)CC[C@H](C)OC(=O)C[S@@](C)=O | 0.0 |
| CC(=O)CC[C@H](C)OC(=O)C[S@](C)=O | 1.5 |

C5H4N2O5 (±0.5 kcal/mol):

| isomer | ΔH relative to the lowest isomer listed (kcal/mol) |
| --- | --- |
| O=C1CC(=O)N(C(=O)O)C(=O)N1 | 0.0 |
| N#CCC(=O)OC(=O)C[N+](=O)[O-] | 109.1 |
| CC(=O)Oc1nc([N+](=O)[O-])co1 | 116.2 |
| O=C(O)c1ccc(N[N+](=O)[O-])o1 | 120.0 |
| O=C(O)N(c1ccco1)[N+](=O)[O-] | 125.7 |
| CC(=O)Oc1cc([N+](=O)[O-])no1 | 142.2 |

C9H18N2O4 (±0.2 kcal/mol):

| isomer | ΔH relative to the lowest isomer listed (kcal/mol) |
| --- | --- |
| C[C@H]1N[C@@H](CCN)[C@H](COC(=O)O)CO1 | 0.0 |
| C[C@H]1N[C@@H](CCN)[C@@H](COC(=O)O)CO1 | 2.2 |
| C[C@H]1N[C@H](CCN)[C@H](COC(=O)O)CO1 | 3.2 |
| C[C@H]1N[C@H](CCN)[C@@H](COC(=O)O)CO1 | 4.0 |

C9H12BrN (±0.5 kcal/mol):

| isomer | ΔH relative to the lowest isomer listed (kcal/mol) |
| --- | --- |
| Cc1ccc(C[C@H](N)Br)cc1 | 0.0 |
| NC[C@H](Br)Cc1ccccc1 | 6.2 |
| CC(C)(C)c1ccc(Br)cn1 | 6.8 |
| NCc1cccc(CCBr)c1 | 8.3 |
| BrCNCCc1ccccc1 | 9.3 |
| CC(C)(C)c1ncccc1Br | 11.3 |

C9H11NO (±0.2 kcal/mol):

| isomer | ΔH relative to the lowest isomer listed (kcal/mol) |
| --- | --- |
| N#CCC(=O)/C=C/CC1CC1 | 0.0 |
| N#CCC(=O)/C=C\CC1CC1 | 2.5 |

C8H13NO (±0.2 kcal/mol):

| isomer | ΔH relative to the lowest isomer listed (kcal/mol) |
| --- | --- |
| NC/C=C/C(=O)CC1CC1 | 0.0 |
| NC/C=C\C(=O)CC1CC1 | 1.8 |

C8H10O3S (±0.2 kcal/mol):

| isomer | ΔH relative to the lowest isomer listed (kcal/mol) |
| --- | --- |
| C#CC/C=C/C(=O)CS(C)(=O)=O | 0.0 |
| C#CC/C=C\C(=O)CS(C)(=O)=O | 2.4 |